Proton affinity by substituent (calculated, isolated molecules, 298.15 K, ±0.4 kcal/mol):

{"substituent": "amino", "molecule": "NC(=O)CC(=O)O", "product": "NC(=[OH+])CC(=O)O", "proton_affinity_kcal_per_mol": 210.8}
{"substituent": "2-oxopropyl", "molecule": "CC(=O)CC(=O)CC(=O)O", "product": "CC(=O)CC(=[OH+])CC(=O)O", "proton_affinity_kcal_per_mol": 204.5}
{"substituent": "mercapto", "molecule": "O=C(O)CC(=O)S", "product": "O=C(O)CC(=[OH+])S", "proton_affinity_kcal_per_mol": 201.2}
{"substituent": "4-aminophenyl", "molecule": "Nc1ccc(C(=O)CC(=O)O)cc1", "product": "Nc1ccc(C(=[OH+])CC(=O)O)cc1", "proton_affinity_kcal_per_mol": 223.4}
{"substituent": "4-nitrophenyl", "molecule": "O=C(O)CC(=O)c1ccc([N+](=O)[O-])cc1", "product": "O=C(O)CC(=[OH+])c1ccc([N+](=O)[O-])cc1", "proton_affinity_kcal_per_mol": 203.7}
{"substituent": "acetoxy", "molecule": "CC(=O)OC(=O)CC(=O)O", "product": "CC(=O)OC(=[OH+])CC(=O)O", "proton_affinity_kcal_per_mol": 202.0}
{"substituent": "oxiranyl", "molecule": "O=C(O)CC(=O)C1CO1", "product": "O=C(O)CC(=[OH+])C1CO1", "proton_affinity_kcal_per_mol": 202.0}
{"substituent": "cyclobutyl", "molecule": "O=C(O)CC(=O)C1CCC1", "product": "O=C(O)CC(=[OH+])C1CCC1", "proton_affinity_kcal_per_mol": 207.7}